**Computed torsional energies (isolated molecules, the rest relaxed at each angle, atoms numbered as in the SMILES, hydrogens last, machine-learned potential, ±0.1 kcal/mol)**

**CSCBr**

C1-S2-C3-Br4 angle (degrees): relative energy (kcal/mol)
0: 5.8
30: 3.4
60: 0.1
90: 1.0
120: 3.5
150: 3.6
180: 3.0
210: 3.6
240: 3.5
270: 1.0
300: 0.1
330: 3.4

**CC(=O)N(C)CC#N**

C1-C2-N4-C5 angle (degrees): relative energy (kcal/mol)
0: 0.1
30: 0.5
60: 4.6
90: 11.0
120: 8.3
150: 2.5
180: 1.4
210: 2.5
240: 8.3
270: 11.0
300: 4.6
330: 0.5